Isomers, calculated (gas phase, 298.15 K, from a machine-learned potential, ±1.8 kJ/mol)

C12H8O:

| isomer | enthalpy above the lowest of these (kJ/mol) |
| --- | --- |
| C#Cc1ccc(-c2ccccc2)o1 | 0 |
| C#Cc1cccc(-c2ccco2)c1 | 1 |

C14H24N4O2:

| isomer | enthalpy above the lowest of these (kJ/mol) |
| --- | --- |
| O=[N+]([O-])[C@@]12CCN[C@@H]1CNC[C@H]2/C=N/C1CCCCC1 | 0 |
| O=[N+]([O-])[C@@]12CCN[C@@H]1CNC[C@@H]2/C=N/C1CCCCC1 | 16 |
| O=[N+]([O-])[C@@]12CCN[C@@H]1CNC[C@@H]2/C=N\C1CCCCC1 | 17 |
| O=[N+]([O-])[C@@]12CCN[C@@H]1CNC[C@H]2/C=N\C1CCCCC1 | 18 |